Calculated tautomeric equilibria (gas phase, 298.15 K, from a machine-learned potential, ±3 kJ/mol):

tautomer A: tautomer B; ΔH (A to B) (kJ/mol); ΔG (A to B) (kJ/mol); B at equilibrium (%)
CN(C)C1=CNC(=Cc2ccccc2)N=C1: CN(C)c1cnc(Cc2ccccc2)nc1; -90; -91; >99